Computed conformers (gas phase, atoms numbered as in the SMILES, hydrogens last, ±0.4 kJ/mol):

CCOc1nc(CO)c(C(=O)OC)s1

conformer	shape	energy above the lowest (kJ/mol)
1	C1-C2-O3-C4 -180°; C2-O3-C4-N5 1°; N5-C6-C7-O8 -123°; C6-C7-O8-H22 -70°; C6-C9-C10-O11 -4°; hydrogen bond O8-H···O11 1.95 Å	0.0
2	C1-C2-O3-C4 80°; C2-O3-C4-N5 3°; N5-C6-C7-O8 -124°; C6-C7-O8-H22 -70°; C6-C9-C10-O11 -4°; hydrogen bond O8-H···O11 1.94 Å	1.0
3	C1-C2-O3-C4 179°; C2-O3-C4-N5 0°; N5-C6-C7-O8 0°; C6-C7-O8-H22 0°; C6-C9-C10-O11 0°; hydrogen bond O8-H···N5 2.04 Å	6.0
4	C1-C2-O3-C4 -82°; C2-O3-C4-N5 -2°; N5-C6-C7-O8 1°; C6-C7-O8-H22 -1°; C6-C9-C10-O11 0°; hydrogen bond O8-H···N5 2.04 Å	7.5
5	C1-C2-O3-C4 -180°; C2-O3-C4-N5 0°; N5-C6-C7-O8 1°; C6-C7-O8-H22 -1°; C6-C9-C10-O11 180°; hydrogen bond O8-H···N5 2.02 Å	8.5

CC/C(O)=C/C(=O)C[SiH3]

conformer	shape	energy above the lowest (kJ/mol)
1	C1-C2-C3-O4 -65°; C2-C3-O4-H15 179°; C3-C5-C6-O7 -1°; C5-C6-C8-Si9 -86°; hydrogen bond O4-H···O7 1.64 Å	0.0
2	C1-C2-C3-O4 -61°; C2-C3-O4-H15 179°; C3-C5-C6-O7 0°; C5-C6-C8-Si9 84°; hydrogen bond O4-H···O7 1.64 Å	0.1
3	C1-C2-C3-O4 180°; C2-C3-O4-H15 180°; C3-C5-C6-O7 0°; C5-C6-C8-Si9 -83°; hydrogen bond O4-H···O7 1.64 Å	0.5

C=C[C@H]1CCCCC[C@H]2[C@H]1CCCC[C@@H]2S(C)(=O)=O

conformer	shape	energy above the lowest (kJ/mol)
1	C1-C2-C3-C4 120°; C14-C15-S16-C17 53°	0.0
2	C1-C2-C3-C4 2°; C14-C15-S16-C17 161°	0.2
3	C1-C2-C3-C4 113°; C14-C15-S16-C17 161°	1.0
4	C1-C2-C3-C4 117°; C14-C15-S16-C17 69°	1.4
5	C1-C2-C3-C4 7°; C14-C15-S16-C17 51°	2.3

C=C[C@H]1CCCCC[C@H]2[C@@H]1CCCC[C@@H]2S(C)(=O)=O

conformer	shape	energy above the lowest (kJ/mol)
1	C1-C2-C3-C4 119°; C14-C15-S16-C17 55°	0.0
2	C1-C2-C3-C4 119°; C14-C15-S16-C17 165°	1.6
3	C1-C2-C3-C4 -121°; C14-C15-S16-C17 52°	6.9
4	C1-C2-C3-C4 120°; C14-C15-S16-C17 153°	9.2
5	C1-C2-C3-C4 -14°; C14-C15-S16-C17 -68°	9.9

C=C[C@H]1CCCCC[C@@H]2[C@H]1CCCC[C@H]2S(C)(=O)=O

conformer	shape	energy above the lowest (kJ/mol)
1	C1-C2-C3-C4 120°; C14-C15-S16-C17 -63°	0.0
2	C1-C2-C3-C4 -8°; C14-C15-S16-C17 -163°	2.8
3	C1-C2-C3-C4 120°; C14-C15-S16-C17 54°	5.7
4	C1-C2-C3-C4 -9°; C14-C15-S16-C17 -66°	8.9
5	C1-C2-C3-C4 -17°; C14-C15-S16-C17 -66°	12.3

O=Cc1ccc(Br)nn1

conformer	shape	energy above the lowest (kJ/mol)
1	O1-C2-C3-C4 0°	0.0
2	O1-C2-C3-C4 -179°	24.2

12
O=Cc1ccc(Br)nn1 conformer 1, 0.0 kJ/mol
O 0.044 -2.004 -2.291
C 0.375 -0.855 -2.118
C 0.200 -0.159 -0.814
C -0.363 -0.810 0.288
C -0.480 -0.081 1.444
C -0.018 1.239 1.389
Br -0.134 2.313 2.926
N 0.509 1.817 0.324
N 0.618 1.101 -0.797
H 0.830 -0.240 -2.907
H -0.681 -1.838 0.202
H -0.898 -0.482 2.354

12
O=Cc1ccc(Br)nn1 conformer 2, 24.2 kJ/mol
O 1.939 0.677 -2.527
C 1.390 1.054 -1.527
C 0.519 0.204 -0.658
C -0.089 0.772 0.463
C -0.881 -0.042 1.239
C -0.987 -1.365 0.815
Br -2.032 -2.572 1.804
N -0.393 -1.867 -0.259
N 0.367 -1.074 -1.006
H 1.495 2.095 -1.170
H 0.064 1.815 0.703
H -1.394 0.303 2.123